Computed positions (Å), relaxed molecules. Atoms in the order of the SMILES, hydrogens last

atom x y z
C1 -2.292 1.171 -1.612
C2 -2.329 -0.076 -1.153
C3 -1.246 -0.684 -0.291
N4 -0.219 0.247 0.091
C5 -0.445 1.059 1.187
C6 0.431 1.770 1.927
C7 1.881 1.878 1.815
C8 2.551 2.669 2.672
C9 2.624 1.120 0.751
C10 -0.584 -1.843 -1.018
O11 0.601 -1.937 -1.213
O12 -1.483 -2.752 -1.402
C13 -0.930 -3.874 -2.103
H14 -1.460 1.823 -1.388
H15 -3.096 1.557 -2.221
H16 -3.165 -0.727 -1.376
H17 -1.732 -1.130 0.588
H18 0.711 -0.100 -0.067
H19 -1.496 1.151 1.434
H20 -0.017 2.359 2.717
H21 2.031 3.221 3.442
H22 3.625 2.776 2.615
H23 3.685 1.358 0.786
H24 2.523 0.041 0.888
H25 2.254 1.368 -0.245
H26 -0.220 -4.401 -1.470
H27 -0.425 -3.539 -3.005
H28 -1.774 -4.508 -2.346

SMILES: C=C[C@H](N/C=C\C(=C)C)C(=O)OC


atom x y z
C1 -3.092 -0.096 -0.931
C2 -1.917 -0.322 -1.081
C3 -0.490 -0.608 -1.232
C4 -0.206 -1.614 -2.316
C5 -1.115 -2.264 -3.038
C6 0.120 -1.088 0.096
C7 -0.009 -0.068 1.228
C8 0.558 -0.557 2.536
C9 1.162 -1.726 2.745
C10 0.597 1.257 0.852
C11 -0.053 2.412 0.515
C12 0.832 3.461 0.137
C13 2.140 3.079 0.191
S14 2.303 1.454 0.710
H15 -4.127 0.108 -0.810
H16 0.007 0.329 -1.502
H17 0.850 -1.803 -2.483
H18 -2.172 -2.093 -2.895
H19 -0.813 -2.978 -3.791
H20 1.176 -1.306 -0.078
H21 -0.367 -2.019 0.387
H22 -1.075 0.129 1.382
H23 0.460 0.139 3.362
H24 1.542 -1.981 3.724
H25 1.295 -2.457 1.960
H26 -1.130 2.495 0.524
H27 0.511 4.448 -0.160
H28 3.016 3.666 -0.031

SMILES: C#C[C@H](C=C)C[C@@H](C=C)c1cccs1


atom x y z
C1 -1.776 0.319 -2.856
C2 -1.206 -0.202 -1.932
C3 -0.534 -0.867 -0.827
O4 -0.023 0.147 0.051
C5 0.596 -0.264 1.152
S6 0.783 -1.803 1.640
C7 1.104 0.921 1.923
Cl8 2.470 1.670 1.058
H9 -2.273 0.785 -3.671
H10 0.295 -1.482 -1.175
H11 -1.218 -1.507 -0.272
H12 0.325 1.674 2.010
H13 1.458 0.608 2.897

SMILES: C#CCOC(=S)CCl


atom x y z
C1 -0.759 -0.406 2.390
S2 -1.940 0.617 1.577
O3 -3.135 -0.143 1.353
O4 -2.022 1.853 2.317
C5 -1.222 1.023 -0.018
C6 -1.955 2.266 -0.546
O7 -1.526 3.452 0.070
C8 -1.341 -0.142 -0.989
O9 -0.585 -1.273 -0.595
C10 0.774 -1.226 -0.737
C11 1.462 -2.319 -0.209
C12 2.843 -2.381 -0.305
C13 3.553 -1.356 -0.927
C14 2.864 -0.273 -1.451
C15 1.474 -0.196 -1.360
H16 -0.643 -1.326 1.826
H17 -1.179 -0.599 3.376
H18 0.180 0.134 2.477
H19 -0.181 1.290 0.169
H20 -1.726 2.365 -1.607
H21 -3.036 2.123 -0.451
H22 -1.739 3.369 1.006
H23 -1.047 0.188 -1.988
H24 -2.372 -0.485 -1.025
H25 0.895 -3.109 0.261
H26 3.366 -3.233 0.105
H27 4.630 -1.404 -1.002
H28 3.401 0.529 -1.937
H29 0.968 0.661 -1.777

SMILES: CS(=O)(=O)[C@H](CO)COc1ccccc1